Reaction thermochemistry, calculated (isolated molecules, 298.15 K, ±1.8 to 4 kJ/mol):

| reaction | type | reaction enthalpy (kJ/mol) |
| --- | --- | --- |
| CC(C)CC(Br)C(N)Br -> CC(C)CC=CN + BrBr | reverse of the addition of bromine to the C=C bond | 125.4 |
| CC(C)CC(Cl)CN -> CC(C)CC=CN + Cl | reverse of the addition of hydrogen chloride to the C=C bond | 50.7 |
| O=[N+]([O-])c1ccc(O)c(Cc2ccccc2)n1 + O -> Oc1cccnc1Cc1ccccc1 + O[N+](=O)[O-] | reverse of the nitration of the aromatic ring with nitric acid | 125.5 |
| Cc1ccccc1 + Cc1ncccc1O -> Oc1cccnc1Cc1ccccc1 + C | reverse of the exchange of groups with methane | -16.3 |
| C=S + CCC#N -> N#CCC=S + C | reverse of the exchange of groups with methane | -16.7 |
| NC(=O)CC=S -> N#CCC=S + O | reverse of the addition of water to the C≡N bond | 82.4 |
| CS(=O)(=O)COc1cccc(SCCl)c1 + Cl -> CSc1cccc(OCS(C)(=O)=O)c1 + ClCl | reverse of the chlorination of a saturated carbon | 105.9 |
| CSc1ccc([N+](=O)[O-])c(OCS(C)(=O)=O)c1 + O -> CSc1cccc(OCS(C)(=O)=O)c1 + O[N+](=O)[O-] | reverse of the nitration of the aromatic ring with nitric acid | 110.2 |
| C=CC=C(CC(C)(O)O)C(=O)C(F)(F)F -> C=CC=C(CC(C)=O)C(=O)C(F)(F)F + O | reverse of the hydration of the carbonyl group | 28.4 |
| C=CC1CC=CCC1(CC(C)=O)C(=O)C(F)(F)F -> C=CC=C(CC(C)=O)C(=O)C(F)(F)F + C=CC=C | reverse of the Diels-Alder reaction with 1,3-butadiene | 130.6 |
| O=[N+]([O-])c1cnoc1C=NO + O -> ON=Cc1ccno1 + O[N+](=O)[O-] | reverse of the nitration of the aromatic ring with nitric acid | 93.2 |
| ON=Cc1cc(Cl)no1 + Cl -> ON=Cc1ccno1 + ClCl | reverse of the chlorination of the aromatic ring | 108.8 |
| ClC1CCC1N1C=CC=CC1 + Cl -> C1=CCN(C2CCC2)C=C1 + ClCl | reverse of the chlorination of a saturated carbon | 134.2 |
| CCCCN1C=CC=CC1 -> C1=CCN(C2CCC2)C=C1 + [H][H] | reverse of the opening of the four-membered ring with hydrogen | 133.6 |
| CC(C)(CCl)c1cc(CO)no1 + Cl -> CC(C)(C)c1cc(CO)no1 + ClCl | reverse of the chlorination of a saturated carbon | 121.3 |
| CC1CCCC(S(C)(=O)=O)C1 + Cc1ccccc1 -> CS(=O)(=O)C1CCCC(Cc2ccccc2)C1 + C | reverse of the exchange of groups with methane | -16.0 |
| CS(=O)(=O)C1CCCC(Cc2ccccc2Cl)C1 + Cl -> CS(=O)(=O)C1CCCC(Cc2ccccc2)C1 + ClCl | reverse of the chlorination of the aromatic ring | 124.3 |
| Nc1ccc([N+](=O)[O-])c2sncc12 + O -> Nc1cccc2sncc12 + O[N+](=O)[O-] | reverse of the nitration of the aromatic ring with nitric acid | 138.1 |
| Nc1c(Cl)ccc2sncc12 + Cl -> Nc1cccc2sncc12 + ClCl | reverse of the chlorination of the aromatic ring | 125.6 |
| COC(=O)CS(=O)(=O)NC(N)Cl + Cl -> COC(=O)CS(=O)(=O)NCN + ClCl | reverse of the chlorination of a saturated carbon | 134.7 |
| CCS(=O)(=O)NCN + COC=O -> COC(=O)CS(=O)(=O)NCN + C | reverse of the exchange of groups with methane | -24.5 |
| NCc1ncc(F)c(Cl)n1 + Cl -> NCc1ncc(F)cn1 + ClCl | reverse of the chlorination of the aromatic ring | 121.2 |
| NCc1ncc(F)c([N+](=O)[O-])n1 + O -> NCc1ncc(F)cn1 + O[N+](=O)[O-] | reverse of the nitration of the aromatic ring with nitric acid | 89.6 |